**Computed proton affinities (isolated molecules, 298.15 K, ±2 kJ/mol)**

**O=S(=O)(O)OC1CCCC(c2ccccc2)C1**

ion formed: atom, proton affinity (kJ/mol)
- O=S(O)(=[OH+])OC1CCCC(c2ccccc2)C1: O, 782
- O=S(=O)(O)[OH+]C1CCCC(c2ccccc2)C1: O, 733
- O=S(=O)([OH2+])OC1CCCC(c2ccccc2)C1: O, 719

**O=[N+]([O-])C1CCCC(CO)C1**

- O=[N+]([O-])C1CCCC(C[OH2+])C1: O, 797

**O=[N+]([O-])C1CCCC(O)C1**

- O=[N+]([O-])C1CCCC([OH2+])C1: O, 779